Calculated bond strengths (gas phase, 298.15 K, machine-learned potential, ±2 kJ/mol)

C#CC1CCC(C(C)=O)C(NC(C)=O)C1:

bond: radicals formed, bond dissociation enthalpy (kJ/mol)
- C-C: [C]#C + CC(=O)NC1C[CH]CCC1C(C)=O, 518.9
- C-C: C#CC1CC[CH]C(NC(C)=O)C1 + C[C]=O, 349.9
- C-C: C#CC1CCC([C]=O)C(NC(C)=O)C1 + [CH3], 352.6
- C-N: C#CC1C[CH]C(C(C)=O)CC1 + CC([NH])=O, 405.9
- C-N: C#CC1CCC(C(C)=O)C([NH])C1 + C[C]=O, 407.1
- C-C: C#CC1CCC(C(C)=O)C(N[C]=O)C1 + [CH3], 369.6
- C-H: [C]#CC1CCC(C(C)=O)C(NC(C)=O)C1 + [H], 557.4
- C-H: C#C[C]1CCC(C(C)=O)C(NC(C)=O)C1 + [H], 365.3
- C-H: C#CC1[CH]CC(C(C)=O)C(NC(C)=O)C1 + [H], 419.5
- C-H: C#CC1C[CH]C(C(C)=O)C(NC(C)=O)C1 + [H], 413.1
- C-H: C#CC1CC[C](C(C)=O)C(NC(C)=O)C1 + [H], 377.7
- C-H: C#CC1CCC(C([CH2])=O)C(NC(C)=O)C1 + [H], 403.2
- C-H: C#CC1CCC(C(C)=O)[C](NC(C)=O)C1 + [H], 391.3
- N-H: C#CC1CCC(C(C)=O)C([N]C(C)=O)C1 + [H], 452.5
- C-H: C#CC1CCC(C(C)=O)C(NC([CH2])=O)C1 + [H], 411.7
- C-H: C#CC1[CH]C(NC(C)=O)C(C(C)=O)CC1 + [H], 422.4

ON=C(Cc1ccco1)c1cccs1:

- N-O: [OH] + [N]=C(Cc1ccco1)c1cccs1, 265.5
- C-C: ON=[C]c1cccs1 + [CH2]c1ccco1, 333.6
- C-C: [CH2]C(=NO)c1cccs1 + [c]1ccco1, 418.7
- C-C: ON=[C]Cc1ccco1 + [c]1cccs1, 492.2
- O-H: [O]N=C(Cc1ccco1)c1cccs1 + [H], 351.6
- C-H: ON=C([CH]c1ccco1)c1cccs1 + [H], 338.7
- C-H: ON=C(Cc1[c]cco1)c1cccs1 + [H], 503.9
- C-H: ON=C(Cc1c[c]co1)c1cccs1 + [H], 501.1
- C-H: ON=C(Cc1cc[c]o1)c1cccs1 + [H], 501.7
- C-H: ON=C(Cc1ccco1)c1[c]ccs1 + [H], 482.9
- C-H: ON=C(Cc1ccco1)c1c[c]cs1 + [H], 484.1
- C-H: ON=C(Cc1ccco1)c1cc[c]s1 + [H], 490.5

NC1CCCC(C(F)(F)F)N1:

- C-N: [NH2] + FC(F)(F)C1CCC[CH]N1, 349.5
- C-C: NC1CCC[CH]N1 + F[C](F)F, 389.9
- C-F: NC1CCCC([C](F)F)N1 + [F], 534.1
- N-H: [NH]C1CCCC(C(F)(F)F)N1 + [H], 427.9
- C-H: N[C]1CCCC(C(F)(F)F)N1 + [H], 381.8
- C-H: NC1[CH]CCC(C(F)(F)F)N1 + [H], 425.7
- C-H: NC1C[CH]CC(C(F)(F)F)N1 + [H], 415.3
- C-H: NC1CC[CH]C(C(F)(F)F)N1 + [H], 423.1
- C-H: NC1CCC[C](C(F)(F)F)N1 + [H], 378.6
- N-H: NC1CCCC(C(F)(F)F)[N]1 + [H], 400.5

C#Cc1cccc(C(=O)CC(=O)OC)c1:

- C-C: [C]#C + COC(=O)CC(=O)c1c[c]ccc1, 583.1
- C-C: C#Cc1c[c]ccc1 + COC(=O)C[C]=O, 413.0
- C-C: C#Cc1cccc([C]=O)c1 + [CH2]C(=O)OC, 330.2
- C-C: C#Cc1cccc(C([CH2])=O)c1 + CO[C]=O, 360.7
- C-O: C#Cc1cccc(C(=O)C[C]=O)c1 + C[O], 420.9
- C-O: C#Cc1cccc(C(=O)CC([O])=O)c1 + [CH3], 372.7
- C-H: [C]#Cc1cccc(C(=O)CC(=O)OC)c1 + [H], 550.5
- C-H: C#Cc1[c]ccc(C(=O)CC(=O)OC)c1 + [H], 477.8
- C-H: C#Cc1c[c]cc(C(=O)CC(=O)OC)c1 + [H], 472.9
- C-H: C#Cc1cc[c]c(C(=O)CC(=O)OC)c1 + [H], 471.0
- C-H: C#Cc1cccc(C(=O)[CH]C(=O)OC)c1 + [H], 399.1
- C-H: C#Cc1cccc(C(=O)CC(=O)O[CH2])c1 + [H], 418.4
- C-H: C#Cc1[c]c(C(=O)CC(=O)OC)ccc1 + [H], 473.8